Enthalpies of homolysis, calculated (isolated molecules, 298.15 K, some bonds left out, ±0.5 kcal/mol):

**COC=CP(C)C**

bond,radicals formed,enthalpy of homolysis (kcal/mol)
C-O,[CH3] + CP(C)C=C[O],59.3
C-P,COC=C[P]C + [CH3],70.6
C-P,[CH]=COC + C[P]C,87.5
C-H,[CH2]P(C)C=COC + [H],97.5
C-H,[CH2]OC=CP(C)C + [H],98.7
C-O,C[O] + [CH]=CP(C)C,101.4
C-H,COC=[C]P(C)C + [H],102.4
C-H,CO[C]=CP(C)C + [H],110.0

**COCCBBr**

bond,radicals formed,enthalpy of homolysis (kcal/mol)
C-C,[CH2]OC + [CH2]BBr,78.8
C-O,[CH3] + [O]CCBBr,84.2
C-H,CO[CH]CBBr + [H],89.5
C-H,COC[CH]BBr + [H],90.6
C-H,[CH2]OCCBBr + [H],96.3
C-B,[CH2]COC + [BH]Br,104.2
B-H,COCC[B]Br + [H],104.3
B-Br,[BH]CCOC + [Br],107.2

**CC#Cc1cccnc1**

bond,radicals formed,enthalpy of homolysis (kcal/mol)
C-H,[CH2]C#Cc1cccnc1 + [H],88.6
C-H,CC#Cc1cc[c]nc1 + [H],107.7
C-H,CC#Cc1[c]nccc1 + [H],108.0
C-H,CC#Cc1c[c]cnc1 + [H],113.1
C-H,CC#Cc1[c]ccnc1 + [H],113.1
C-C,[CH3] + [C]#Cc1cccnc1,124.4
C-C,[C]#CC + [c]1cccnc1,139.8

**C=CCCNC(=O)CN**

bond,radicals formed,enthalpy of homolysis (kcal/mol)
C-C,[CH2]C=C + [CH2]NC(=O)CN,68.7
C-C,C=CCCN[C]=O + [CH2]N,82.3
C-H,C=CCCNC(=O)[CH]N + [H],83.4
C-N,[CH2]C(=O)NCCC=C + [NH2],84.2
C-H,C=C[CH]CNC(=O)CN + [H],87.2
C-H,C=CC[CH]NC(=O)CN + [H],92.5
C-N,C=CCC[NH] + NC[C]=O,98.2
C-N,[CH2]CC=C + [NH]C(=O)CN,98.4
N-H,C=CCCNC(=O)C[NH] + [H],99.8
C-C,[CH]=C + [CH2]CNC(=O)CN,101.6
C-H,C=[C]CCNC(=O)CN + [H],107.6
N-H,C=CCC[N]C(=O)CN + [H],109.7
C-H,[CH]=CCCNC(=O)CN + [H],111.3

**O=C(O)c1ccc[nH]1**

bond,radicals formed,enthalpy of homolysis (kcal/mol)
N-H,O=C(O)C1=CC=C[N]1 + [H],97.6
C-O,O=[C]c1ccc[nH]1 + [OH],108.6
O-H,[O]C(=O)c1ccc[nH]1 + [H],110.0
C-C,O=[C]O + [c]1ccc[nH]1,116.6
C-H,O=C(O)c1c[c]c[nH]1 + [H],118.5
C-H,O=C(O)c1cc[c][nH]1 + [H],118.7
C-H,O=C(O)c1[c]cc[nH]1 + [H],119.0

**Cc1cnccc1N**

bond,radicals formed,enthalpy of homolysis (kcal/mol)
C-H,[CH2]c1cnccc1N + [H],90.1
N-H,Cc1cnccc1[NH] + [H],94.8
C-C,[CH3] + Nc1[c]cncc1,105.0
C-N,Cc1[c]ccnc1 + [NH2],106.2
C-H,Cc1[c]nccc1N + [H],107.0
C-H,Cc1cn[c]cc1N + [H],107.4
C-H,Cc1cnc[c]c1N + [H],113.5